Calculated isomers (gas phase, 298.15 K):

C12H17BrClN3OS (±1.2 kJ/mol)

isomer	enthalpy above the lowest of these (kJ/mol)
CCO[C@@H](Br)[C@H](C)[C@@H]1CSc2cnc(NCCl)nc21	7
CCO[C@@H](Br)[C@@H](C)[C@@H]1CSc2cnc(NCCl)nc21	9
CCO[C@@H](Br)[C@@H](C)[C@H]1CSc2cnc(NCCl)nc21	10
CCO[C@@H](Br)[C@H](C)[C@H]1CSc2cnc(NCCl)nc21	0

C5H6O (±0.7 kJ/mol)

isomer	enthalpy above the lowest of these (kJ/mol)
C#CC/C=C/O	0
C#CC/C=C\O	2

C8H9F3OSi (±2 kJ/mol)

isomer	enthalpy above the lowest of these (kJ/mol)
FC(F)(F)O[C@@H]([SiH3])c1ccccc1	190
Fc1ccc(CO[SiH2]C(F)F)cc1	152
O[SiH2]Cc1ccc(C(F)(F)F)cc1	0

C14H16O3 (±1.1 kJ/mol)

isomer	enthalpy above the lowest of these (kJ/mol)
COc1ccc([C@@H]2C[C@@H]2/C=C\CC(=O)O)cc1	4
COc1ccc([C@@H]2C[C@H]2/C=C\CC(=O)O)cc1	1
COc1ccc([C@@H]2C[C@@H]2/C=C/CC(=O)O)cc1	0
COc1ccc([C@@H]2C[C@H]2/C=C/CC(=O)O)cc1	4

C4H5BrF3N (±1.7 kJ/mol)

isomer	enthalpy above the lowest of these (kJ/mol)
C[C@@]1(Br)N[C@H]1C(F)(F)F	64
FC(F)(F)C/N=C/CBr	21
C/N=C(\Br)CC(F)(F)F	0
FC(F)(F)C/C=N/CBr	20

C8H14N2OSi (±0.9 kJ/mol)

isomer	enthalpy above the lowest of these (kJ/mol)
C[Si](C)(C)[C@@H]1C(=O)N[C@H]1CC#N	0
C[Si](C)(C)[C@@H]1C(=O)N[C@@H]1CC#N	8

C11H8F3N7O (±4 kJ/mol)

isomer	enthalpy above the lowest of these (kJ/mol)
C[C@@](OC(F)(F)F)(c1nnc[nH]1)c1cnnc2cncnc12	3
FC(F)(F)Oc1ccnn1CNc1ncc2ccnnc2n1	0

C10H24N4O2 (±1.1 kJ/mol)

isomer	enthalpy above the lowest of these (kJ/mol)
CCO[C@@]1(N(C)CN)NCC[C@@H](N(C)C)O1	0
CCO[C@@]1(N(C)CN)NCC[C@H](N(C)C)O1	7